## Conformers of C[C@]12C[C@@H](C(N)=O)[C@@H]1[C@H](CCO)CCN2C(N)=O (computed, gas phase, atoms numbered as in the SMILES, hydrogens last, ±0.4 kJ/mol)

conformer: shape | energy above the lowest (kJ/mol)
1: C3-C4-C5-N6 -30°; C4-C5-N6-H25 3°; C8-C9-C10-C11 65°; C9-C10-C11-O12 49°; C10-C11-O12-H33 -94°; hydrogen bond O12-H···O7 1.93 Å | 0.00
2: C3-C4-C5-N6 -26°; C4-C5-N6-H25 180°; C8-C9-C10-C11 64°; C9-C10-C11-O12 50°; C10-C11-O12-H33 -94°; hydrogen bond O12-H···O7 1.93 Å | 6.80
3: C3-C4-C5-N6 174°; C4-C5-N6-H25 -171°; C8-C9-C10-C11 56°; C9-C10-C11-O12 50°; C10-C11-O12-H33 159°; hydrogen bond N6-H···O12 2.07 Å | 7.25
4: C3-C4-C5-N6 -56°; C4-C5-N6-H25 174°; C8-C9-C10-C11 180°; C9-C10-C11-O12 -55°; C10-C11-O12-H33 -59° | 17.05
5: C3-C4-C5-N6 -108°; C4-C5-N6-H25 8°; C8-C9-C10-C11 76°; C9-C10-C11-O12 179°; C10-C11-O12-H33 60° | 18.14